# Proton affinities (computed, isolated molecules, 298.15 K, machine-learned potential, ±0.5 kcal/mol)

## COc1cocc1Cc1ccccc1

ion formed: atom, proton affinity (kcal/mol)
C[OH+]c1cocc1Cc1ccccc1: O, 195.6

## O=CCC(CCF)C1CO1

O=CCC(CCF)C1C[OH+]1: O, 207.2

## COC(=O)c1cccc(S)n1

COC(=O)c1cccc(S)[nH+]1: N, 223.5
COC(=[OH+])c1cccc(S)n1: O, 210.6
COC(=O)c1cccc([SH2+])n1: S, 185.2

## C#Cc1ccccc1O

C#Cc1ccccc1[OH2+]: O, 179.4

## FC(F)(F)Oc1cc[nH]c1

FC(F)(F)[OH+]c1cc[nH]c1: O, 168.6

## COCCC(O)(C#N)OC

COC(O)(C#N)CC[OH+]C: O, 200.0
COCCC(O)(C#[NH+])OC: N, 192.9

## NC(=O)C(N)C(=O)NCBr

NC(=O)C([NH3+])C(=O)NCBr: N, 212.7
NC(=O)C(N)C(=[OH+])NCBr: O, 210.1
NC(=[OH+])C(N)C(=O)NCBr: O, 210.0